Isomers of C13H12FNO (computed, isolated molecules, 298.15 K, machine-learned potential, ±1.1 kJ/mol):

| isomer | ΔH relative to the lowest isomer listed (kJ/mol) |
| --- | --- |
| N#Cc1ccc([C@H]2CC[C@H](CF)C2=O)cc1 | 0.1 |
| N#Cc1ccc([C@H]2CC[C@@H](CF)C2=O)cc1 | 0.0 |